**Bond dissociation enthalpy by substituent (calculated, gas phase, 298.15 K, from a machine-learned potential, ±0.02 eV)**

{"substituent": "4-pyridyl", "molecule": "c1cc(CCCC2CCC2)ccn1", "product": "[CH](CCC1CCC1)c1ccncc1 + [H]", "bond_dissociation_enthalpy_ev": 3.824}
{"substituent": "fluoro", "molecule": "FCCCC1CCC1", "product": "F[CH]CCC1CCC1 + [H]", "bond_dissociation_enthalpy_ev": 4.317}
{"substituent": "methylthio", "molecule": "CSCCCC1CCC1", "product": "CS[CH]CCC1CCC1 + [H]", "bond_dissociation_enthalpy_ev": 4.020}
{"substituent": "amino", "molecule": "NCCCC1CCC1", "product": "N[CH]CCC1CCC1 + [H]", "bond_dissociation_enthalpy_ev": 3.994}
{"substituent": "H", "molecule": "CCCC1CCC1", "product": "[CH2]CCC1CCC1 + [H]", "bond_dissociation_enthalpy_ev": 4.395}